## Conformers of N[C@@H]1CC[C@H](S(=O)(=O)c2cc(C(=O)Oc3ccccc3)cs2)CC1 (computed, gas phase, atoms numbered as in the SMILES, hydrogens last, machine-learned potential, ±0.004 eV)

conformer,shape,energy above the lowest (eV)
1,H25-N1-C2-C3 67°; C4-C5-S6-O7 -54°; C5-S6-C9-C10 79°; C10-C11-C12-O13 -3°; C11-C12-O14-C15 179°; N1 on C2 axial; S6 on C5 equatorial,0.000
2,H25-N1-C2-C3 -56°; C4-C5-S6-O7 176°; C5-S6-C9-C10 -95°; C10-C11-C12-O13 4°; C11-C12-O14-C15 -179°; N1 on C2 equatorial; S6 on C5 axial,0.015
3,H25-N1-C2-C3 -57°; C4-C5-S6-O7 58°; C5-S6-C9-C10 -82°; C10-C11-C12-O13 3°; C11-C12-O14-C15 180°; N1 on C2 equatorial; S6 on C5 axial,0.017
4,H25-N1-C2-C3 179°; C4-C5-S6-O7 62°; C5-S6-C9-C10 -79°; C10-C11-C12-O13 -179°; C11-C12-O14-C15 180°; N1 on C2 equatorial; S6 on C5 axial,0.024
5,H25-N1-C2-C3 -60°; C4-C5-S6-O7 59°; C5-S6-C9-C10 98°; C10-C11-C12-O13 179°; C11-C12-O14-C15 179°; N1 on C2 equatorial; S6 on C5 axial,0.034